Computed conformers (gas phase, atoms numbered as in the SMILES, hydrogens last, from a machine-learned potential, ±0.1 kcal/mol)

C[S@](=O)C(=O)Cc1ccccc1:

| conformer | shape | ΔE (kcal/mol) |
| --- | --- | --- |
| 1 | C1-S2-C4-O5 -70°; S2-C4-C6-C7 -87°; C4-C6-C7-C8 -79° | 0.00 |
| 2 | C1-S2-C4-O5 -51°; S2-C4-C6-C7 77°; C4-C6-C7-C8 -98° | 0.34 |
| 3 | C1-S2-C4-O5 -58°; S2-C4-C6-C7 -170°; C4-C6-C7-C8 110° | 1.73 |
| 4 | C1-S2-C4-O5 -59°; S2-C4-C6-C7 -180°; C4-C6-C7-C8 -98° | 1.88 |

C[S@](=O)CC(=O)CCO:

| conformer | shape | ΔE (kcal/mol) |
| --- | --- | --- |
| 1 | C1-S2-C4-C5 57°; S2-C4-C5-O6 -104°; C4-C5-C7-C8 -126°; C5-C7-C8-O9 57°; C7-C8-O9-H19 41°; hydrogen bond O9-H···O3 1.92 Å | 0.00 |
| 2 | C1-S2-C4-C5 61°; S2-C4-C5-O6 -72°; C4-C5-C7-C8 -71°; C5-C7-C8-O9 70°; C7-C8-O9-H19 -94°; hydrogen bond O9-H···O3 1.82 Å | 0.38 |
| 3 | C1-S2-C4-C5 46°; S2-C4-C5-O6 -104°; C4-C5-C7-C8 -175°; C5-C7-C8-O9 60°; C7-C8-O9-H19 -71°; hydrogen bond O9-H···O6 2.17 Å | 1.64 |
| 4 | C1-S2-C4-C5 179°; S2-C4-C5-O6 120°; C4-C5-C7-C8 -59°; C5-C7-C8-O9 62°; C7-C8-O9-H19 41°; hydrogen bond O9-H···O3 1.90 Å | 1.85 |
| 5 | C1-S2-C4-C5 176°; S2-C4-C5-O6 92°; C4-C5-C7-C8 173°; C5-C7-C8-O9 64°; C7-C8-O9-H19 -67°; hydrogen bond O9-H···O6 2.20 Å | 2.56 |